**Conformers of CC(=O)N[C@@H](Cc1ccc(F)cc1)C(=O)O, calculated (gas phase, atoms numbered as in the SMILES, hydrogens last, ±0.1 kcal/mol)**

conformer,shape,energy above the lowest (kcal/mol)
1,C1-C2-N4-C5 178°; C2-N4-C5-C6 73°; N4-C5-C6-C7 59°; C5-C6-C7-C8 -88°; N4-C5-C14-O15 -5°,0.00
2,C1-C2-N4-C5 -180°; C2-N4-C5-C6 72°; N4-C5-C6-C7 58°; C5-C6-C7-C8 89°; N4-C5-C14-O15 -5°,0.00
3,C1-C2-N4-C5 -178°; C2-N4-C5-C6 77°; N4-C5-C6-C7 -169°; C5-C6-C7-C8 73°; N4-C5-C14-O15 -25°,1.50
4,C1-C2-N4-C5 167°; C2-N4-C5-C6 147°; N4-C5-C6-C7 59°; C5-C6-C7-C8 -91°; N4-C5-C14-O15 -7°,1.74